# Geometry, computed (isolated molecules, Å, at the energy minimum)

30
C13H15NO
H -2.04 -0.90 3.36
C 2.37 -1.69 -1.68
H -0.14 -2.39 -1.59
C 2.81 0.88 -0.95
C -0.81 1.08 0.97
H -3.46 0.32 -0.00
C -2.24 1.57 1.34
N 1.55 0.43 -0.93
H 2.96 1.91 -0.65
H 4.90 0.52 -1.32
H -2.42 -1.13 1.64
C 3.67 -1.22 -1.70
H -3.18 1.94 -0.66
H 4.49 -1.86 -1.99
O -2.70 0.77 2.42
H -0.01 1.82 0.97
H 2.15 -2.71 -1.97
C -1.31 0.71 -0.46
H -2.08 -1.28 -0.99
C -1.16 -0.70 -0.93
C -2.75 1.14 -0.06
C 1.33 -0.84 -1.29
C -0.56 -0.06 1.95
H -2.39 2.61 1.60
H -0.01 0.31 2.81
H -0.01 -0.88 1.51
C 3.90 0.10 -1.32
C -0.04 -1.35 -1.28
C -1.97 -0.45 2.37
H -0.86 1.38 -1.18

Structure: C(=C/[C@H]1C[C@H]2OCC[C@@H]12)/c1ccccn1